# Proton affinities (computed, gas phase, 298.15 K, ±2 kJ/mol)

## CP(C)C1CCC1OC(F)(F)F

| ion formed | atom | proton affinity (kJ/mol) |
| --- | --- | --- |
| C[PH+](C)C1CCC1OC(F)(F)F | P | 951.1 |

## CCC1CCN(NC(C)=O)C(=O)C1

| ion formed | atom | proton affinity (kJ/mol) |
| --- | --- | --- |
| CCC1CCN(NC(C)=O)C(=[OH+])C1 | O | 920.4 |
| CCC1CCN(NC(C)=[OH+])C(=O)C1 | O | 913.4 |

## CC(C)(C)CO[SiH3]

| ion formed | atom | proton affinity (kJ/mol) |
| --- | --- | --- |
| CC(C)(C)C[OH+][SiH3] | O | 810.7 |